## Computed deprotonation enthalpies (gas phase, 298.15 K, ±2 kJ/mol)

### CC(=O)c1nccc(Cl)n1

ion formed	atom	deprotonation enthalpy (kJ/mol)
[CH2-]C(=O)c1nccc(Cl)n1	C	1498.1

### CC(=O)c1c[nH]c2cc(Br)ccc12

ion formed	atom	deprotonation enthalpy (kJ/mol)
CC(=O)c1c[n-]c2cc(Br)ccc12	N	1383.5
[CH2-]C(=O)c1c[nH]c2cc(Br)ccc12	C	1520.7

### NCc1ccc2cc(CO)oc2c1

ion formed	atom	deprotonation enthalpy (kJ/mol)
NCc1ccc2cc(C[O-])oc2c1	O	1523.1
[NH-]Cc1ccc2cc(CO)oc2c1	N	1622.0

### C#Cc1cscc1OC(C)=O

ion formed	atom	deprotonation enthalpy (kJ/mol)
C#Cc1cscc1OC([CH2-])=O	C	1505.5
[C-]#Cc1cscc1OC(C)=O	C	1530.0

### NC1(S(N)(=O)=O)CCCCCC1

ion formed	atom	deprotonation enthalpy (kJ/mol)
[NH-]S(=O)(=O)C1(N)CCCCCC1	N	1430.5

### CC(C)COC(=O)C(N)CN

ion formed	atom	deprotonation enthalpy (kJ/mol)
CC(C)COC(=O)[C-](N)CN	C	1534.0
CC(C)COC(=O)C([NH-])CN	N	1592.6
CC(C)COC(=O)C(N)C[NH-]	N	1607.9

### CC(=O)C=CC=CC(=O)O

ion formed	atom	deprotonation enthalpy (kJ/mol)
CC(=O)C=CC=CC(=O)[O-]	O	1398.9
[CH2-]C(=O)C=CC=CC(=O)O	C	1475.4

### CC(=O)c1ccc(C2CC2)cc1Br

ion formed	atom	deprotonation enthalpy (kJ/mol)
[CH2-]C(=O)c1ccc(C2CC2)cc1Br	C	1507.3

### Oc1cccc(-c2ccccc2)c1C(F)(F)F

ion formed	atom	deprotonation enthalpy (kJ/mol)
[O-]c1cccc(-c2ccccc2)c1C(F)(F)F	O	1409.3